**Conformers (calculated, gas phase, atoms numbered as in the SMILES, hydrogens last, ±0.004 eV)**

C1CS[C@H]2N[C@H](C[C@@]34CCC[C@@H]3CCC4)CCC[C@H]2C1:

conformer	shape	relative energy (eV)
1	N5-C6-C7-C8 71°; C6-C7-C8-C9 -71°; N5 on C4 axial; C18 on C19 equatorial	0.000
2	N5-C6-C7-C8 73°; C6-C7-C8-C9 61°	0.128
3	N5-C6-C7-C8 85°; C6-C7-C8-C9 65°	0.182
4	N5-C6-C7-C8 83°; C6-C7-C8-C9 63°	0.184
5	N5-C6-C7-C8 164°; C6-C7-C8-C9 76°	0.206

C1CS[C@H]2N[C@H](C[C@@]34CCC[C@@H]3CCC4)CCC[C@@H]2C1:

conformer	shape	relative energy (eV)
1	N5-C6-C7-C8 68°; C6-C7-C8-C9 168°; N5 on C4 equatorial; C18 on C19 equatorial	0.000
2	N5-C6-C7-C8 60°; C6-C7-C8-C9 -82°; N5 on C4 equatorial; C18 on C19 equatorial	0.003
3	N5-C6-C7-C8 113°; C6-C7-C8-C9 -65°; N5 on C4 equatorial; C18 on C19 equatorial	0.005
4	N5-C6-C7-C8 149°; C6-C7-C8-C9 -177°; N5 on C4 equatorial; C18 on C19 equatorial	0.026
5	N5-C6-C7-C8 70°; C6-C7-C8-C9 174°; N5 on C4 equatorial; C18 on C19 equatorial	0.075